**Enthalpies of isomers of C4H7NO2, computed (gas phase, 298.15 K, from a machine-learned potential, ±0.007 eV)**

| isomer | relative enthalpy (eV) |
| --- | --- |
| NC(=O)[C@@H]1C[C@H]1O | 0.088 |
| NC(=O)[C@@H]1C[C@@H]1O | 0.000 |